Bond dissociation enthalpies, calculated (gas phase, 298.15 K, ±0.018 eV)

**Fc1ccsc1Br**

bond	radicals formed	bond dissociation enthalpy (eV)
C-F	[F] + Brc1[c]ccs1	5.442
C-Br	Fc1[c]scc1 + [Br]	3.675
C-H	Fc1[c]csc1Br + [H]	5.075
C-H	Fc1c[c]sc1Br + [H]	5.108

**Fc1cn[nH]c1**

bond	radicals formed	bond dissociation enthalpy (eV)
C-F	[F] + [c]1cn[nH]c1	5.504
C-H	Fc1[c]n[nH]c1 + [H]	5.155
N-H	FC1=C[N]N=C1 + [H]	4.528
C-H	Fc1[c][nH]nc1 + [H]	5.260

**Fc1cn[nH]n1**

bond	radicals formed	bond dissociation enthalpy (eV)
C-F	[F] + [c]1cn[nH]n1	5.607
C-H	Fc1[c]n[nH]n1 + [H]	5.270
N-H	FC1=N[N]N=C1 + [H]	4.668